Enthalpies of isomers, computed (gas phase, 298.15 K)

C11H13FNP (±3 kJ/mol):

| isomer | ΔH relative to the lowest isomer listed (kJ/mol) |
| --- | --- |
| CP(C)[C@H](C#N)Cc1ccc(F)cc1 | 0.0 |
| CP(C)C[C@H](F)c1ccc(C#N)cc1 | 0.3 |

C10H17BO2 (±1 kJ/mol):

| isomer | ΔH relative to the lowest isomer listed (kJ/mol) |
| --- | --- |
| C=C[C@H](C[C@@H](C=C)C1CC1)B(O)O | 0.0 |
| C=C[C@@H](C[C@@H](C=C)B(O)O)C1CC1 | 7.8 |

C7H9NO (±0.8 kJ/mol):

| isomer | ΔH relative to the lowest isomer listed (kJ/mol) |
| --- | --- |
| CC#C/C=N\CC(C)=O | 0.0 |
| CC#C/C=N/CC(C)=O | 1.5 |

C9H16Si (±0.8 kJ/mol):

| isomer | ΔH relative to the lowest isomer listed (kJ/mol) |
| --- | --- |
| CC#C/C=C(\C)[Si](C)(C)C | 0.0 |
| CC#C/C=C(/C)[Si](C)(C)C | 3.0 |